Computed reaction enthalpies from bond strengths (gas phase, 298.15 K, bond dissociation enthalpies in kJ/mol, ±1.8 kJ/mol):

C=CCS(C)(=O)=O + hydrogen peroxide, OO -> water, O + C=C(O)CS(C)(=O)=O; broken H-C in C=CCS(C)(=O)=O 456.2, O-O in hydrogen peroxide, OO 209.5; formed H-O in water, O 496.4, C-O in C=C(O)CS(C)(=O)=O 467.3; ΔH 665.7 - 963.7 = -298.0 kJ/mol

C=CCS(C)=O + hydrogen sulfide, S -> C=CCS(=O)CS + hydrogen, [H][H]; broken C-H in C=CCS(C)=O 425.7, S-H in hydrogen sulfide, S 380.5; formed C-S in C=CCS(=O)CS 317.0, H-H in hydrogen, [H][H] 435.4; ΔH 806.2 - 752.4 = 53.8 kJ/mol

C=CCSC + hydrogen, [H][H] -> propene, C=CC + methanethiol, CS; broken C-S in C=CCSC 248.1, H-H in hydrogen, [H][H] 435.4; formed C-H in propene, C=CC 365.6, S-H in methanethiol, CS 360.3; ΔH 683.5 - 725.9 = -42.4 kJ/mol

C=CC[N+](=O)[O-] + ammonia, N -> C=C(N)C[N+](=O)[O-] + hydrogen, [H][H]; broken C-H in C=CC[N+](=O)[O-] 460.4, N-H in ammonia, N 448.6; formed C-N in C=C(N)C[N+](=O)[O-] 436.3, H-H in hydrogen, [H][H] 435.4; ΔH 909.0 - 871.7 = 37.3 kJ/mol

C=CCc1ccc(C#N)cc1 + methane, C -> CCc1ccc(C#N)cc1 + ethylene, C=C; broken C-C in C=CCc1ccc(C#N)cc1 367.2, C-H in methane, C 438.0; formed C-C in CCc1ccc(C#N)cc1 322.8, C-H in ethylene, C=C 462.1; ΔH 805.2 - 784.9 = 20.3 kJ/mol